**Geometry (computed, gas phase, Å, at the energy minimum)**

31
C12H14O4S
H -2.3858 1.4901 -0.3849
H 1.7181 -2.9667 3.4243
C 0.5502 -1.4610 1.1116
H 2.4538 3.3520 -3.1267
H 0.2259 -3.6658 4.1131
C -0.7109 0.4258 1.4368
O -1.0658 1.4214 1.9868
H -2.2728 0.2568 -1.6328
H 1.5317 4.1422 -0.9701
C 1.0986 3.2824 -1.4613
C 0.6468 -2.8370 3.5488
C -0.2042 -1.2390 -0.1990
S -0.1293 -2.8957 1.9680
H 1.4331 1.3968 -4.2537
H 0.4802 -0.8037 -0.9256
C -0.0364 1.0901 -2.7218
H 0.4079 -1.8885 4.0201
H -0.5990 -2.1687 -0.6024
O 0.3517 -0.3079 1.9098
C -1.7072 0.7836 -0.8635
H -0.4851 0.2408 -3.2225
C 1.0439 1.7427 -3.3064
O 0.3295 -4.0514 1.2545
C 1.6162 2.8405 -2.6744
C -1.2822 -0.2360 0.1987
H 1.6181 -1.6332 0.9960
H -2.1671 -0.7708 0.5491
C -0.5595 1.5196 -1.5015
H -0.3839 2.9783 0.0624
O -1.5348 -2.6657 2.1453
C 0.0183 2.6280 -0.8787

Structure: CS(=O)(=O)[C@H]1C[C@H](Cc2ccccc2)C(=O)O1

31
C12H14O4S
C 1.8958 -0.3304 1.2508
O 3.2456 1.8202 1.8024
C -1.9216 0.6013 -1.0817
H -2.9158 0.7752 -0.6698
C -1.0135 1.9142 0.8739
H -1.4581 2.6949 -1.0152
H 0.7354 0.6416 -1.2165
C -1.0256 1.7656 -0.6362
H -2.0049 0.6278 -2.1687
C -0.6309 -1.5235 -1.5033
H -0.0006 -4.1773 0.5084
C 0.4493 1.6718 -1.0135
S 2.6040 1.1859 0.6929
C -1.6844 -1.2345 0.6357
H 0.7115 2.2623 -1.8856
H -2.2963 -0.6488 1.3081
H 0.4809 -3.3379 -1.7722
C -0.3907 -3.2219 0.1878
H 2.7487 -0.9517 1.5164
O 0.2500 2.1822 1.3110
C -1.1773 -2.4624 1.0479
H -1.4024 -2.8282 2.0398
H -0.4266 -1.1674 -2.5055
C -0.1205 -2.7510 -1.0925
H 1.2818 -0.1311 2.1238
O -1.9347 1.8385 1.6285
H 1.5906 3.1895 0.1183
C 1.1764 2.1868 0.2320
H 1.3226 -0.8007 0.4550
O 3.3233 0.9562 -0.5269
C -1.4119 -0.7470 -0.6451

Structure: CS(=O)(=O)[C@H]1C[C@@H](Cc2ccccc2)C(=O)O1

21
C6H8N4O3
C -0.9943 -0.1789 0.6784
C 2.7115 1.0373 -1.9711
O -0.3557 -1.8094 2.2368
N -0.0800 -0.7113 1.7916
N 1.3410 -0.7894 -0.5964
H -2.7630 1.0084 0.6504
C -2.0734 0.6092 1.3905
H -0.7607 -1.9700 -0.5083
C 0.8780 0.4440 -0.6839
H -2.6151 -0.0459 2.0683
C -1.5477 -1.3195 -0.1463
H -2.2422 -1.8971 0.4557
N 3.1703 -0.2267 -1.8790
H 3.3332 1.7100 -2.5433
C 1.5431 1.4445 -1.3833
N 2.4863 -1.1091 -1.2016
H 1.1602 2.4509 -1.4422
O 0.7927 0.0312 2.1993
H -1.6259 1.4290 1.9466
H -2.0846 -0.8837 -0.9873
O -0.2737 0.7763 -0.0749

Structure: CC(C)(Oc1ccnnn1)[N+](=O)[O-]

44
C17H20BFO3S2
H -1.2020 -1.7040 3.2427
H 1.0070 3.9420 -2.1766
C 0.2485 -3.4864 -1.7512
C -0.7268 -2.8283 1.4876
H 0.6963 0.1730 3.9347
H 1.5264 1.1404 -3.1416
C -1.2926 2.4476 -0.1522
F 2.5655 -3.3505 0.1003
O 0.7513 1.3450 -3.6763
C -2.4014 2.5540 0.8988
C -0.5551 -2.2351 -2.1010
H -1.6135 -2.4284 -1.9194
C -0.4109 -2.0457 2.5889
C 0.2792 -0.1170 -0.7125
C 0.9064 -1.6646 2.8462
C 0.2634 -3.2589 0.6128
H -1.7504 -3.0962 1.2680
O -0.0812 -4.0224 -0.4701
C 0.7781 0.9723 0.1101
C 1.2327 -0.7739 4.0123
C -0.3063 1.7789 0.7974
H -0.4361 -2.0472 -3.1707
H 2.2989 -0.5607 4.0590
H 1.4980 0.5791 0.8312
H -1.4182 2.0686 -4.3867
S -1.7083 1.0702 1.7579
B -0.0287 2.2671 -3.0572
H 2.9452 -1.8754 2.1541
H -3.4242 2.4374 0.5539
H -0.3250 4.3676 -0.1974
S 1.7535 2.2158 -0.8383
H -0.0044 -4.2814 -2.4483
H -2.3075 3.4343 1.5339
O -1.2423 2.5786 -3.5928
C 1.5783 -2.9178 0.9059
H -1.6119 1.6860 -0.8702
H 0.9393 -1.2372 4.9539
C 1.9052 -2.1226 1.9892
H -1.4410 4.0946 -1.5467
C -0.7000 3.6208 -0.9009
C -0.1261 -1.0525 -1.3581
H 0.1800 2.5266 1.4270
H 1.3163 -3.2825 -1.8189
C 0.4443 3.0891 -1.7789

Structure: Cc1ccc(OCCC#C[C@H]2S[C@@H](B(O)O)C[C@@H]3CS[C@H]32)c(F)c1

32
C10H21N
H -0.0912 0.9383 -2.2020
C -0.1118 0.1744 1.1485
H 1.1900 -1.1625 -2.2227
C 0.3042 0.5488 -1.2637
H 0.4957 -1.7734 1.8080
H 1.8592 -3.0535 -1.3155
C 1.2850 -2.9597 -0.3924
H 0.3382 -3.5047 -0.5494
C -1.2724 3.1090 -1.1424
H -0.8708 -1.7904 0.6865
H 1.4914 -3.6479 1.6634
C -0.6223 0.8922 -0.0991
H -1.2895 2.3768 2.2333
C -1.6833 2.7329 1.2836
H -1.6210 0.4964 -0.3328
H -2.6652 2.2783 1.1330
H -0.4704 -1.4184 -1.6707
H 1.2790 1.0155 -1.0953
H -2.2304 2.6854 -1.4524
H 2.3399 -4.6191 0.4731
H -0.5800 3.0231 -1.9772
H 0.2371 2.7950 0.3413
H -0.8119 0.2913 1.9757
H 2.9781 -3.0352 0.9338
C 0.4966 -0.9507 -1.4076
H -1.8263 3.8101 1.3681
H -1.4263 4.1704 -0.9480
C 0.1016 -1.3103 0.9053
C 2.0670 -3.5992 0.7412
H 0.8388 0.6213 1.4540
N 1.0326 -1.5396 -0.1896
C -0.7616 2.4055 0.1120

Structure: CCN1CCC(C(C)C)CC1

26
C11H8ClN3O2S
O 0.8043 1.0037 -2.3177
H -1.2624 2.3460 -2.8863
C 1.8289 0.2484 1.0088
C 0.6349 0.5907 -1.1961
C -1.8596 -1.5287 2.1783
H -1.7755 -3.6802 2.0311
N -1.0033 -2.8272 0.3487
H 1.0964 0.6711 1.6773
C 2.9346 -0.4433 -0.9159
H -2.2461 3.2842 -1.7408
H -0.4842 3.0856 -1.5008
C -1.5462 -0.3784 1.4955
O -2.8492 1.0642 -0.7484
C 1.7514 0.1148 -0.3544
H 4.8396 -1.1710 -0.0990
N -0.7377 -1.7100 -0.3186
C -1.5652 -2.7364 1.5491
C -1.4004 2.6111 -1.8414
C 3.8662 -0.7315 0.0352
N -0.6431 0.5897 -0.5819
H 3.0607 -0.6184 -1.9721
C -1.7231 1.3788 -1.0509
H -2.2933 -1.4953 3.1660
Cl -1.7594 1.1638 2.2110
C -0.9924 -0.5252 0.2184
S 3.3240 -0.3067 1.6048

Structure: CC(=O)N(C(=O)c1ccsc1)c1nnccc1Cl